Conformers of c1nnc2c(n1)[C@@]1(CN[C@@]34CCCC[C@H]3CCOC4)CCN[C@@H]1C2 (calculated, gas phase, atoms numbered as in the SMILES, hydrogens last, ±0.004 eV):

conformer	shape	ΔE (eV)
1	C5-C7-C8-N9 73°; C7-C8-N9-C10 -176°; C8-N9-C10-C11 67°; N9 on C10 axial; C19 on C10 equatorial; C16 on C15 equatorial; N9 on C10 axial; C11 on C10 equatorial; C14 on C15 equatorial	0.000
2	C5-C7-C8-N9 -174°; C7-C8-N9-C10 158°; C8-N9-C10-C11 54°; N9 on C10 axial; C19 on C10 equatorial; C16 on C15 equatorial; N9 on C10 axial; C11 on C10 equatorial; C14 on C15 equatorial; hydrogen bond N22-H···N9 2.30 Å	0.041
3	C5-C7-C8-N9 76°; C7-C8-N9-C10 -178°; C8-N9-C10-C11 149°; N9 on C10 axial; C19 on C10 equatorial; C16 on C15 equatorial; N9 on C10 axial; C11 on C10 equatorial; C14 on C15 equatorial	0.134
4	C5-C7-C8-N9 -175°; C7-C8-N9-C10 -175°; C8-N9-C10-C11 152°; N9 on C10 axial; C19 on C10 equatorial; C16 on C15 equatorial; N9 on C10 axial; C11 on C10 equatorial; C14 on C15 equatorial; hydrogen bond N9-H···N22 2.13 Å	0.153
5	C5-C7-C8-N9 75°; C7-C8-N9-C10 177°; C8-N9-C10-C11 -82°; N9 on C10 axial; C19 on C10 equatorial; C16 on C15 equatorial; N9 on C10 axial; C11 on C10 equatorial; C14 on C15 equatorial; hydrogen bond N9-H···O18 2.20 Å	0.166